Bond dissociation enthalpies, calculated (isolated molecules, 298.15 K, from a machine-learned potential, ±0.02 eV)

CCc1cc(F)no1

| bond | radicals formed | bond dissociation enthalpy (eV) |
| --- | --- | --- |
| C-C | methyl radical ([CH3]) + [CH2]c1cc(F)no1 | 3.388 |
| C-H | C[CH]c1cc(F)no1 + hydrogen atom ([H]) | 3.771 |
| C-H | [CH2]Cc1cc(F)no1 + hydrogen atom ([H]) | 4.443 |
| C-C | ethyl radical ([CH2]C) + Fc1c[c]on1 | 4.861 |
| C-H | CCc1[c]c(F)no1 + hydrogen atom ([H]) | 5.319 |
| C-F | CCc1c[c]no1 + fluorine atom ([F]) | 5.518 |

c1cc(C2CC2)on1

| bond | radicals formed | bond dissociation enthalpy (eV) |
| --- | --- | --- |
| C-H | c1cc([C]2CC2)on1 + hydrogen atom ([H]) | 4.262 |
| C-H | [CH]1CC1c1ccno1 + hydrogen atom ([H]) | 4.717 |
| C-H | [c]1cc(C2CC2)on1 + hydrogen atom ([H]) | 5.011 |
| C-C | [c]1ccno1 + [CH]1CC1 | 5.238 |
| C-H | [c]1cnoc1C1CC1 + hydrogen atom ([H]) | 5.251 |

CC(C)C(C)CC(N)=O

| bond | radicals formed | bond dissociation enthalpy (eV) |
| --- | --- | --- |
| C-C | C[CH]C(C)C + [CH2]C(N)=O | 3.640 |
| C-C | isopropyl radical (C[CH]C) + C[CH]CC(N)=O | 3.680 |
| C-C | methyl radical ([CH3]) + C[CH]C(C)CC(N)=O | 3.773 |
| C-C | [CH2]C(C)C(C)C + N[C]=O | 3.781 |
| C-C | CC(C)[CH]CC(N)=O + methyl radical ([CH3]) | 3.838 |
| C-H | CC(C)C(C)[CH]C(N)=O + hydrogen atom ([H]) | 4.079 |
| C-H | C[C](C)C(C)CC(N)=O + hydrogen atom ([H]) | 4.173 |
| C-H | C[C](CC(N)=O)C(C)C + hydrogen atom ([H]) | 4.178 |
| C-N | CC(C)C(C)C[C]=O + amino radical ([NH2]) | 4.266 |
| C-H | [CH2]C(C)C(C)CC(N)=O + hydrogen atom ([H]) | 4.386 |
| C-H | [CH2]C(CC(N)=O)C(C)C + hydrogen atom ([H]) | 4.396 |
| N-H | CC(C)C(C)CC([NH])=O + hydrogen atom ([H]) | 4.851 |

C1CC2NCNC2C1

| bond | radicals formed | bond dissociation enthalpy (eV) |
| --- | --- | --- |
| C-H | [CH]1NC2CCCC2N1 + hydrogen atom ([H]) | 3.969 |
| N-H | C1CC2[N]CNC2C1 + hydrogen atom ([H]) | 4.037 |
| C-H | C1C[C]2NCNC2C1 + hydrogen atom ([H]) | 4.111 |
| C-H | [CH]1CCC2NCNC12 + hydrogen atom ([H]) | 4.274 |
| C-H | [CH]1CC2NCNC2C1 + hydrogen atom ([H]) | 4.284 |